**Computed geometry (gas phase, Å, at the energy minimum)**

C[Si](C)(C)n1cnc(B(O)O)c1C=O, C7H13BN2O3Si

Rotational constants (GHz): 1.156, 0.381, 0.316

27
C[Si](C)(C)n1cnc(B(O)O)c1C=O
C -0.545 0.941 0.513
H -1.292 -2.549 0.968
C -0.734 2.157 -0.116
H 1.841 -3.003 -1.814
C 1.472 -1.976 -1.844
N -0.201 2.090 -1.386
H 2.368 -2.725 1.131
C -0.803 -2.710 0.011
H -1.527 -2.548 -0.788
O -1.952 3.611 1.574
O -1.424 4.533 -0.535
H -0.996 4.276 -1.358
H 2.327 -1.331 -2.049
H -0.480 -3.752 -0.042
H 0.776 -1.906 -2.681
C 1.935 -1.722 1.136
C 0.284 0.872 -1.493
H -2.325 4.484 1.714
O -0.733 -0.561 2.314
C -0.941 0.548 1.851
H 0.773 0.490 -2.372
H 1.503 -1.539 2.116
H -1.449 1.330 2.429
Si 0.665 -1.601 -0.206
N 0.114 0.107 -0.377
B -1.402 3.492 0.335
H 2.745 -1.012 0.967

C[Si](C)(C)n1cnc(C#CSc2cnnnc2)c1Br, C11H12BrN5SSi

Rotational constants (GHz): 0.580, 0.102, 0.100

31
C[Si](C)(C)n1cnc(C#CSc2cnnnc2)c1Br
H -1.027 1.530 5.240
H 1.905 1.689 4.175
C 0.323 -0.994 -5.236
N 1.266 -0.313 -7.310
C -0.839 -1.042 -1.720
Si -0.009 0.426 3.321
C 0.626 0.277 -4.777
C -0.101 -0.507 0.600
H -2.591 1.066 1.843
H -1.563 2.312 3.758
H 0.398 0.592 -3.769
N -2.150 0.175 -0.019
N 1.219 1.181 -5.560
H 2.310 0.945 2.628
S -0.447 -2.268 -4.303
C 1.524 1.458 3.179
N -0.662 0.143 1.673
H 0.492 -2.188 -7.039
H 1.311 2.401 2.675
H 1.057 -1.795 3.566
H 0.653 -1.088 5.131
C -0.655 -1.524 -2.818
H -2.279 0.774 4.263
C 0.676 -1.237 -6.556
Br 1.604 -1.241 0.615
C 0.303 -1.224 4.107
N 1.533 0.883 -6.807
C -1.009 -0.488 -0.431
H -0.612 -1.815 4.140
C -1.352 1.345 4.214
C -1.905 0.525 1.215

C[Si](C)(C)n1cnc([C@@](O)(B(O)O)c2nonc2Cl)n1, C8H13BClN5O4Si

Rotational constants (GHz): 0.407, 0.209, 0.181

33
C[Si](C)(C)n1cnc([C@@](O)(B(O)O)c2nonc2Cl)n1
C 0.443 -2.387 0.945
H -2.283 3.316 -1.371
N 1.583 -1.183 -0.926
N -1.726 -2.958 1.962
H -2.362 1.769 -0.523
H 1.873 -3.691 2.520
H 2.047 0.453 -2.217
H 0.830 2.628 -3.198
C -1.834 2.324 -1.298
N -3.037 -3.349 0.162
H -1.988 1.811 -2.247
H 1.323 3.267 1.002
C 0.265 3.271 0.743
H 1.683 -3.174 -0.329
Si -0.035 2.445 -0.885
C 0.671 -1.184 0.078
H -0.281 2.761 1.535
O -2.975 -3.314 1.531
C 0.976 3.168 -2.262
H 0.674 4.203 -2.432
N 0.563 0.762 -0.720
N 0.030 -0.045 0.250
H 2.041 3.172 -2.026
H 0.067 -0.316 2.497
H -0.074 4.308 0.714
O 0.560 -0.903 3.078
O 1.206 -3.489 0.452
C -1.845 -3.018 -0.234
C 1.480 0.047 -1.397
B 0.895 -2.061 2.469
Cl -1.431 -2.911 -1.872
C -1.009 -2.767 0.894
O 1.670 -2.958 3.109

C[Si](C)(C)n1cnc(/C=N/O)n1, C6H12N4OSi

Rotational constants (GHz): 2.035, 0.362, 0.341

24
C[Si](C)(C)n1cnc(/C=N/O)n1
H -0.298 -5.859 2.367
N -0.398 0.056 0.129
C 0.257 -3.236 1.132
H 2.423 1.360 0.315
C 0.627 1.089 -2.407
N -1.549 -1.497 1.202
Si 0.185 1.541 -0.667
H 1.382 2.370 1.320
C -0.301 -1.922 0.853
C -1.564 -0.269 0.734
H 1.269 -3.438 0.798
C -1.244 2.724 -0.577
N 0.430 -1.026 0.207
O 0.313 -5.286 1.899
H 2.082 3.027 -0.163
C 1.654 2.132 0.292
H 1.034 1.949 -2.939
H -2.389 0.418 0.810
H -1.529 2.936 0.454
H 1.378 0.299 -2.409
H -0.244 0.730 -2.956
H -2.118 2.343 -1.105
H -0.967 3.672 -1.041
N -0.432 -4.113 1.751

C[Si](C)(C)n1cnc(/C=N\O)n1, C6H12N4OSi

Rotational constants (GHz): 2.021, 0.400, 0.374

24
C[Si](C)(C)n1cnc(/C=N\O)n1
H 0.057 -2.682 -0.981
N -0.008 -0.533 1.223
Si -0.510 -0.347 -1.449
H -2.569 -1.185 -0.421
H 1.091 2.122 -0.251
C 0.286 -1.982 -1.784
O 1.776 1.509 4.362
H 1.370 -1.888 -1.854
C 0.583 0.174 2.173
H -2.819 -0.844 -2.136
H 1.047 1.063 -2.764
H 1.699 1.755 3.419
N 1.120 1.355 1.738
H -2.779 0.480 -0.968
N 1.173 0.295 4.563
C -0.035 0.953 -2.686
H 0.180 -1.244 3.766
H -0.406 0.667 -3.671
C 0.639 -0.290 3.550
H -0.079 -2.406 -2.721
H -0.467 1.924 -2.444
N 0.158 0.237 0.107
C 0.831 1.350 0.453
C -2.341 -0.484 -1.224

C[Si](C)(C)n1cnc(NC(=O)Nc2ccncc2)n1, C11H16N6OSi

Rotational constants (GHz): 0.997, 0.126, 0.116

35
C[Si](C)(C)n1cnc(NC(=O)Nc2ccncc2)n1
H 5.537 4.007 -2.473
H -2.442 -0.028 -0.608
H -4.547 -0.798 0.885
C 2.665 0.620 -0.010
C 0.458 -0.476 0.502
H -3.424 -2.568 3.910
C 4.029 2.739 -1.649
C -1.528 -0.313 -0.117
H -1.208 -4.245 1.648
C 1.856 3.162 -2.549
C 2.671 2.430 -1.681
H 0.796 2.958 -2.610
N -1.467 -1.262 0.826
C 4.485 3.753 -2.484
N 3.725 4.462 -3.320
H -5.109 -2.448 1.118
N 2.057 1.443 -0.912
H -4.240 -2.027 -0.351
H -1.734 -2.066 3.810
H 1.804 4.722 -4.010
N -0.339 0.213 -0.358
H -2.181 -4.269 0.176
C -4.290 -1.845 0.723
C 2.425 4.149 -3.333
H -2.898 -4.755 1.715
C -2.725 -1.917 3.383
C -2.202 -4.058 1.245
H 2.290 -0.868 1.288
H -3.022 -0.884 3.563
N -0.161 -1.376 1.243
H 4.703 2.210 -0.999
O 3.846 0.619 0.272
H 1.059 1.311 -1.037
Si -2.707 -2.309 1.575
N 1.816 -0.286 0.619